Computed reaction thermochemistry (gas phase, 298.15 K, machine-learned potential, ±0.8 kcal/mol)

reaction: type; reaction enthalpy (kcal/mol); Gibbs energy of reaction (kcal/mol)
CC(=O)Nc1cc2ccc(C)cc2o1 + ClCl → CC(=O)Nc1oc2cc(C)ccc2c1Cl + Cl: chlorination of the aromatic ring; -23.8; -22.8
CC(=O)Nc1cc2ccc(C)cc2o1 + O[N+](=O)[O-] → CC(=O)Nc1cc2cc([N+](=O)[O-])c(C)cc2o1 + O: nitration of the aromatic ring with nitric acid; -28.9; -26.7
CC(=O)Nc1cc2ccc(C)cc2o1 + O[N+](=O)[O-] → CC(=O)Nc1cc2c([N+](=O)[O-])cc(C)cc2o1 + O: nitration of the aromatic ring with nitric acid; -30.6; -29.1
CC(=O)Nc1cc2ccc(C)cc2o1 + ClCl → CC(=O)Nc1cc2cc(Cl)c(C)cc2o1 + Cl: chlorination of the aromatic ring; -29.8; -28.6
CC(=O)Nc1cc2ccc(C)cc2o1 + ClCl → Cc1ccc2cc(NC(=O)CCl)oc2c1 + Cl: chlorination of a saturated carbon; -26.5; -25.3
CC(=O)Nc1cc2ccc(C)cc2o1 + C → CC + Cc1ccc2cc(NC=O)oc2c1: exchange of groups with methane; 9.1; 8.9
CC(=O)Nc1cc2ccc(C)cc2o1 + O → CC(=O)O + Cc1ccc2cc(N)oc2c1: hydrolysis of the C(=O)-N bond; 1.6; 0.2
CC(=O)Nc1cc2ccc(C)cc2o1 + ClCl → CC(=O)Nc1cc2ccc(CCl)cc2o1 + Cl: chlorination of a saturated carbon; -27.6; -26.5